Conformers of CN(c1ncncn1)[C@H](CCO)[C@H](c1ccncc1)c1c[nH]cn1 (calculated, gas phase, atoms numbered as in the SMILES, hydrogens last, machine-learned potential, ±0.004 eV)

conformer: shape, relative energy (eV)
- 1: C1-N2-C3-N4 6°; C1-N2-C9-C10 -129°; N2-C9-C10-C11 39°; C9-C10-C11-O12 55°; C10-C11-O12-H35 -83°, 0.000
- 2: C1-N2-C3-N4 3°; C1-N2-C9-C10 -118°; N2-C9-C10-C11 88°; C9-C10-C11-O12 -57°; C10-C11-O12-H35 -59°, 0.017
- 3: C1-N2-C3-N4 3°; C1-N2-C9-C10 -120°; N2-C9-C10-C11 56°; C9-C10-C11-O12 176°; C10-C11-O12-H35 64°, 0.018
- 4: C1-N2-C3-N4 0°; C1-N2-C9-C10 71°; N2-C9-C10-C11 62°; C9-C10-C11-O12 175°; C10-C11-O12-H35 63°, 0.054
- 5: C1-N2-C3-N4 178°; C1-N2-C9-C10 -100°; N2-C9-C10-C11 -70°; C9-C10-C11-O12 -174°; C10-C11-O12-H35 -174°, 0.120